Geometry (calculated, gas phase, Å, at the energy minimum)

CN(CN)[C@H]1CCCC[C@H]1B(O)O, C8H19BN2O2:

Rotational constants (GHz): 1.084, 0.639, 0.486

32
CN(CN)[C@H]1CCCC[C@H]1B(O)O
N -1.375 0.227 2.954
H -2.217 1.347 -1.223
N 0.418 -0.440 1.447
C 0.276 -0.872 -1.000
C -1.175 1.656 -1.357
H 0.421 1.288 -2.753
H -0.085 -1.103 -3.112
H 3.329 -0.570 -2.394
C -0.402 1.358 -0.074
H -1.185 2.733 -1.531
H -0.878 1.894 0.748
H -1.516 0.461 3.926
H 0.799 -2.017 2.761
C -0.589 0.920 -2.552
H -1.376 -0.505 0.335
O 2.380 -0.717 -2.423
H -1.183 1.117 -3.446
C 0.317 -1.858 1.798
H 2.072 -0.226 0.673
H 0.304 1.415 2.363
H -0.722 -2.190 1.871
H -1.970 0.837 2.410
C -0.530 -0.575 -2.270
H 0.632 0.060 3.430
H 0.619 1.746 -0.157
C 0.029 0.384 2.583
C -0.343 -0.143 0.210
H 0.838 -2.465 1.063
H 0.194 -1.951 -0.825
H -1.551 -0.953 -2.151
O 2.636 -0.268 -0.129
B 1.833 -0.589 -1.176

CN(CN)c1c(C(C)(C)C)cncc1S(N)(=O)=O, C11H20N4O2S:

Rotational constants (GHz): 0.619, 0.325, 0.247

38
CN(CN)c1c(C(C)(C)C)cncc1S(N)(=O)=O
S 2.471 -1.904 -1.243
C 1.361 1.216 1.015
O 2.245 -2.912 -0.253
C -3.436 0.724 -0.404
C 0.948 -1.097 1.739
H -1.987 -0.612 1.543
H -0.696 2.709 0.270
N 3.515 -0.853 -0.590
N 2.323 -1.359 2.150
H -3.666 -0.338 -0.486
H 2.342 1.136 1.490
O 2.980 -2.247 -2.528
H 3.776 -0.098 -1.205
H -2.366 0.406 -2.559
H 0.707 1.760 1.707
N -0.773 -0.694 -3.162
C 0.382 -1.247 -2.799
H 0.449 -1.992 1.372
H 2.644 -2.231 1.751
H -2.405 2.994 0.595
C -1.428 -0.012 -2.227
C -1.705 2.459 -0.048
C -1.978 0.952 0.029
C -1.019 0.191 -0.899
C 0.241 -0.338 -0.545
H 3.286 -0.597 0.367
H 0.920 -1.814 -3.544
H 1.467 1.807 0.107
H -3.674 1.204 -1.351
H -0.977 0.769 1.975
C 0.917 -1.091 -1.528
H 0.399 -0.734 2.616
H -2.723 0.911 2.042
H 2.403 -1.413 3.154
H -1.839 2.817 -1.069
N 0.886 -0.105 0.687
H -4.095 1.158 0.347
C -1.896 0.473 1.483

CN(CN)c1cc2c(S(=O)(=O)NCc3nnc(F)o3)nsc2nn1, C10H11FN8O3S2:

Rotational constants (GHz): 0.298, 0.199, 0.184

35
CN(CN)c1cc2c(S(=O)(=O)NCc3nnc(F)o3)nsc2nn1
N -2.457 1.100 1.153
C -0.580 0.967 -0.384
H 3.292 0.115 0.842
O 1.737 -2.346 -0.781
H -2.252 2.166 2.893
C -1.024 -0.436 -2.258
N -2.676 -0.208 -0.729
H 3.877 -0.596 -1.974
N -2.257 -0.728 -1.863
C 2.028 -1.394 0.156
F -0.031 -3.681 -1.056
H -4.456 0.570 0.814
H 0.062 1.607 0.197
N 0.088 -2.188 0.698
C 3.312 -0.642 0.063
H -1.362 0.023 3.413
C 0.533 -2.757 -0.357
N -0.786 0.711 2.946
C -1.885 0.623 0.007
S 2.609 1.218 -1.738
H 4.146 -1.314 0.257
C 1.114 0.428 -2.278
C -1.594 1.646 2.200
H -4.044 1.039 2.472
H -3.586 -0.561 1.843
N 1.179 -0.287 -3.369
H -0.133 0.211 2.355
C -3.705 0.496 1.594
S -0.248 -1.062 -3.677
N 3.565 -0.002 -1.218
O 2.267 1.975 -0.579
O 3.249 1.776 -2.871
H -0.943 2.396 1.759
N 1.097 -1.268 1.036
C -0.134 0.403 -1.564

CN(CN)c1cccc(C(N)=O)c1/C=N/OC(F)(F)F, C11H13F3N4O2:

Rotational constants (GHz): 0.419, 0.244, 0.170

33
CN(CN)c1cccc(C(N)=O)c1/C=N/OC(F)(F)F
C 2.787 -1.472 -0.659
H -1.870 -0.246 0.627
H 3.916 0.153 0.943
F -0.738 -4.175 -2.114
F -2.544 -3.594 -3.136
N -0.500 -1.725 -1.155
H -2.382 3.217 -0.157
H -1.259 0.686 2.731
H 0.724 2.905 1.701
C -1.385 3.043 0.247
F -2.448 -3.547 -0.985
H -2.398 1.857 2.588
C 0.746 0.099 -0.231
O -1.374 -2.038 -2.231
H -0.668 3.610 -0.342
N -1.089 1.625 0.140
H -0.605 0.155 -1.973
H 1.166 -2.741 -0.545
C 0.257 1.265 0.397
C 2.068 -0.313 -0.006
C 1.094 2.010 1.222
C -0.172 -0.496 -1.220
H 3.056 2.189 2.067
N -2.139 0.926 2.295
C -2.075 0.796 0.858
H -1.364 3.427 1.274
C 2.407 1.605 1.429
O 3.932 -1.322 -1.050
C -1.767 -3.334 -2.103
H 2.631 -3.405 -1.186
H -3.052 1.048 0.447
N 2.158 -2.669 -0.691
C 2.888 0.460 0.820